# Electron affinities of radicals, computed (isolated molecules, 298.15 K, ±2 kJ/mol)

radical	anion	electron affinity (kJ/mol)
O=C([CH]Br)C=CC[N+](=O)[O-]	O=C(C=CC[N+](=O)[O-])[CH-]Br	266
O=C([CH]CO)C=CC[N+](=O)[O-]	O=C(C=CC[N+](=O)[O-])[CH-]CO	275
[O]CCC(=O)C=CC[N+](=O)[O-]	O=C(C=CC[N+](=O)[O-])CC[O-]	262
O=C([CH]Cc1ccccc1)C=CC[N+](=O)[O-]	O=C(C=CC[N+](=O)[O-])[CH-]Cc1ccccc1	237
O=C([CH]F)C=CC[N+](=O)[O-]	O=C(C=CC[N+](=O)[O-])[CH-]F	246
O=C([CH]S)C=CC[N+](=O)[O-]	O=C(C=CC[N+](=O)[O-])[CH-]S	220
O=C(C=CC[N+](=O)[O-])C[S]	O=C(C=CC[N+](=O)[O-])C[S-]	283
O=C([CH]c1ccccc1)C=CC[N+](=O)[O-]	O=C(C=CC[N+](=O)[O-])[CH-]c1ccccc1	257